**Reaction energies, calculated (gas phase, 298.15 K, machine-learned potential, ±2 kJ/mol)**

| reaction | type | ΔH (kJ/mol) | ΔG (kJ/mol) |
| --- | --- | --- | --- |
| FC(F)(F)c1cncs1 + O[N+](=O)[O-] (nitric acid) = O=[N+]([O-])c1ncsc1C(F)(F)F + O (water) | nitration of the aromatic ring with nitric acid | -82.7 | -75.5 |
| FC(F)(F)c1cncs1 + ClCl (chlorine) = FC(F)(F)c1cnc(Cl)s1 + Cl (hydrogen chloride) | chlorination of the aromatic ring | -109.5 | -107.7 |
| FC(F)c1cncs1 + O[N+](=O)[O-] (nitric acid) = O=[N+]([O-])c1ncsc1C(F)F + O (water) | nitration of the aromatic ring with nitric acid | -98.7 | -91.8 |
| FC(F)c1cncs1 + ClCl (chlorine) = FC(F)(Cl)c1cncs1 + Cl (hydrogen chloride) | chlorination of a saturated carbon | -117.2 | -113.1 |
| FCc1cncs1 + ClCl (chlorine) = FCc1cnc(Cl)s1 + Cl (hydrogen chloride) | chlorination of the aromatic ring | -111.2 | -109.2 |
| FCc1cncs1 + C (methane) = CF (fluoromethane) + Cc1cncs1 | exchange of groups with methane | 6.7 | 2.1 |
| N#CCc1cncs1 + ClCl (chlorine) = N#CC(Cl)c1cncs1 + Cl (hydrogen chloride) | chlorination of a saturated carbon | -93.9 | -91.1 |
| N#CCc1cncs1 + C (methane) = C#N (hydrogen cyanide) + CCc1cncs1 | exchange of groups with methane | 24.5 | 22.6 |
| N#Cc1cncs1 + C (methane) = C#N (hydrogen cyanide) + Cc1cncs1 | exchange of groups with methane | 23.1 | 20.2 |
| N#Cc1cncs1 + O (water) = NC(=O)c1cncs1 | addition of water to the C≡N bond | -82.7 | -36.6 |
| NCc1cncs1 + ClCl (chlorine) = NCc1scnc1Cl + Cl (hydrogen chloride) | chlorination of the aromatic ring | -119.2 | -117.1 |
| NCc1cncs1 + ClCl (chlorine) = NCc1cnc(Cl)s1 + Cl (hydrogen chloride) | chlorination of the aromatic ring | -113.9 | -112.0 |
| O=C(O)Cc1cncs1 = Cc1cncs1 + O=C=O (carbon dioxide) | loss of carbon dioxide | -38.2 | -83.1 |
| O=C(O)Cc1cncs1 + CN (methylamine) = CNC(=O)Cc1cncs1 + O (water) | condensation of the acid with methylamine | -34.0 | -31.8 |
| O=Cc1cncs1 + O[N+](=O)[O-] (nitric acid) = O=Cc1scnc1[N+](=O)[O-] + O (water) | nitration of the aromatic ring with nitric acid | -94.0 | -88.7 |
| O=Cc1cncs1 + ClCl (chlorine) = O=Cc1cnc(Cl)s1 + Cl (hydrogen chloride) | chlorination of the aromatic ring | -111.5 | -109.7 |
| OB(O)c1cncs1 + O[N+](=O)[O-] (nitric acid) = O=[N+]([O-])c1ncsc1B(O)O + O (water) | nitration of the aromatic ring with nitric acid | -121.8 | -113.1 |
| OB(O)c1cncs1 + ClCl (chlorine) = OB(O)c1scnc1Cl + Cl (hydrogen chloride) | chlorination of the aromatic ring | -127.6 | -124.0 |
| OCCc1cncs1 = O=CCc1cncs1 + [H][H] (hydrogen) | loss of hydrogen from the alcohol | 80.4 | 41.9 |
| OCCc1cncs1 + ClCl (chlorine) = OCC(Cl)c1cncs1 + Cl (hydrogen chloride) | chlorination of a saturated carbon | -122.1 | -119.1 |
| OCc1cncs1 + ClCl (chlorine) = OCc1cnc(Cl)s1 + Cl (hydrogen chloride) | chlorination of the aromatic ring | -112.6 | -110.6 |
| OCc1cncs1 + O[N+](=O)[O-] (nitric acid) = O=[N+]([O-])c1ncc(CO)s1 + O (water) | nitration of the aromatic ring with nitric acid | -98.1 | -92.7 |
| Oc1cncs1 + O[N+](=O)[O-] (nitric acid) = O=[N+]([O-])c1ncc(O)s1 + O (water) | nitration of the aromatic ring with nitric acid | -104.0 | -98.4 |
| Oc1cncs1 + ClCl (chlorine) = Oc1cnc(Cl)s1 + Cl (hydrogen chloride) | chlorination of the aromatic ring | -112.4 | -110.8 |